**Isomers (computed, gas phase, 298.15 K, ±0.2 kcal/mol)**

**C7H13N5O**

{"isomer": "N[C@H](c1nnon1)[C@H]1CCCNC1", "enthalpy_above_the_lowest_of_these_kcal_per_mol": 0.0}
{"isomer": "N[C@H](c1nnon1)[C@@H]1CCCNC1", "enthalpy_above_the_lowest_of_these_kcal_per_mol": 0.5}

**C8H12O3**

{"isomer": "CCCC(=O)/C=C/C(=O)OC", "enthalpy_above_the_lowest_of_these_kcal_per_mol": 0.0}
{"isomer": "CCCC(=O)/C=C\\C(=O)OC", "enthalpy_above_the_lowest_of_these_kcal_per_mol": 3.2}

**C8H13NO2**

{"isomer": "CN(C)[C@H]1CC[C@H](C=O)C1=O", "enthalpy_above_the_lowest_of_these_kcal_per_mol": 0.4}
{"isomer": "CN(C)[C@H]1CC[C@@H](C=O)C1=O", "enthalpy_above_the_lowest_of_these_kcal_per_mol": 0.0}